Computed conformers (gas phase, atoms numbered as in the SMILES, hydrogens last, machine-learned potential, ±0.4 kJ/mol):

CC(=O)C[C@H](C=O)/C=C\[Si](C)(C)C

conformer	shape	relative energy (kJ/mol)
1	C1-C2-C4-C5 155°; C2-C4-C5-C6 -66°; C4-C5-C6-O7 -8°; C4-C5-C8-C9 -124°; C8-C9-Si10-C11 178°	0.0
2	C1-C2-C4-C5 151°; C2-C4-C5-C6 -68°; C4-C5-C6-O7 -3°; C4-C5-C8-C9 -119°; C8-C9-Si10-C11 176°	0.0
3	C1-C2-C4-C5 -162°; C2-C4-C5-C6 -163°; C4-C5-C6-O7 -1°; C4-C5-C8-C9 -118°; C8-C9-Si10-C11 -137°	1.9
4	C1-C2-C4-C5 -172°; C2-C4-C5-C6 60°; C4-C5-C6-O7 23°; C4-C5-C8-C9 -120°; C8-C9-Si10-C11 -62°	7.9

Nc1ccc([C@H](O)[C@@H](O)Cc2ccccc2)cc1

conformer	shape	relative energy (kJ/mol)
1	H19-N1-C2-C3 156°; C4-C5-C6-O7 -128°; C5-C6-O7-H24 58°; C5-C6-C8-O9 176°; C6-C8-O9-H26 -44°; hydrogen bond O9-H···O7 2.13 Å	0.0
2	H19-N1-C2-C3 -157°; C4-C5-C6-O7 -138°; C5-C6-O7-H24 -166°; C5-C6-C8-O9 176°; C6-C8-O9-H26 -178°; hydrogen bond O7-H···O9 2.13 Å	0.0
3	H19-N1-C2-C3 26°; C4-C5-C6-O7 -125°; C5-C6-O7-H24 59°; C5-C6-C8-O9 178°; C6-C8-O9-H26 -44°; hydrogen bond O9-H···O7 2.14 Å	0.2
4	H19-N1-C2-C3 27°; C4-C5-C6-O7 -162°; C5-C6-O7-H24 -84°; C5-C6-C8-O9 67°; C6-C8-O9-H26 -63°; hydrogen bond O7-H···O9 2.24 Å	2.3
5	H19-N1-C2-C3 -157°; C4-C5-C6-O7 -134°; C5-C6-O7-H24 56°; C5-C6-C8-O9 175°; C6-C8-O9-H26 -48°; hydrogen bond O9-H···O7 2.15 Å	3.1

CSc1cscc1Cc1ccccc1

conformer	shape	relative energy (kJ/mol)
1	C1-S2-C3-C4 -90°; C6-C7-C8-C9 110°; C7-C8-C9-C10 -51°	0.0
2	C1-S2-C3-C4 102°; C6-C7-C8-C9 5°; C7-C8-C9-C10 -96°	5.5
3	C1-S2-C3-C4 -97°; C6-C7-C8-C9 -88°; C7-C8-C9-C10 -94°	8.9